Effects of one substituent, computed (isolated molecules, 298.15 K, ±2 kJ/mol)

Bond dissociation enthalpy:

| substituent | molecule | product | bond dissociation enthalpy (kJ/mol) |
| --- | --- | --- | --- |
| carbamoyl | CC(=O)COC(=O)C(O)C(N)=O | CC(=O)COC(=O)[C](O)C(N)=O + [H] | 332 |
| acetoxy | CC(=O)COC(=O)C(O)OC(C)=O | CC(=O)COC(=O)[C](O)OC(C)=O + [H] | 370 |
| carboxy | CC(=O)COC(=O)C(O)C(=O)O | CC(=O)COC(=O)[C](O)C(=O)O + [H] | 342 |
| mercapto | CC(=O)COC(=O)C(O)S | CC(=O)COC(=O)[C](O)S + [H] | 346 |
| fluoro | CC(=O)COC(=O)C(O)F | CC(=O)COC(=O)[C](O)F + [H] | 383 |
| ethyl | CCC(O)C(=O)OCC(C)=O | CC[C](O)C(=O)OCC(C)=O + [H] | 353 |
| benzyl | CC(=O)COC(=O)C(O)Cc1ccccc1 | CC(=O)COC(=O)[C](O)Cc1ccccc1 + [H] | 350 |
| methylsulfonyl | CC(=O)COC(=O)C(O)S(C)(=O)=O | CC(=O)COC(=O)[C](O)S(C)(=O)=O + [H] | 376 |
| methyl | CC(=O)COC(=O)C(C)O | C[C](O)C(=O)OCC(C)=O + [H] | 344 |
| hydroxymethyl | CC(=O)COC(=O)C(O)CO | CC(=O)COC(=O)[C](O)CO + [H] | 364 |
| tert-butyl | CC(=O)COC(=O)C(O)C(C)(C)C | CC(=O)COC(=O)[C](O)C(C)(C)C + [H] | 353 |
| phenyl | CC(=O)COC(=O)C(O)c1ccccc1 | CC(=O)COC(=O)[C](O)c1ccccc1 + [H] | 327 |

| substituent | molecule | product | bond dissociation enthalpy (kJ/mol) |
| --- | --- | --- | --- |
| carbamoyl | C=C(C)c1ccc(C(N)=O)cc1 | C=C(C)c1[c]cc(C(N)=O)cc1 + [H] | 468 |
| acetamido | C=C(C)c1ccc(NC(C)=O)cc1 | C=C(C)c1[c]cc(NC(C)=O)cc1 + [H] | 468 |
| dimethylamino | C=C(C)c1ccc(N(C)C)cc1 | C=C(C)c1[c]cc(N(C)C)cc1 + [H] | 465 |
| propargyl | C#CCc1ccc(C(=C)C)cc1 | C#CCc1c[c]c(C(=C)C)cc1 + [H] | 465 |
| cyano | C=C(C)c1ccc(C#N)cc1 | C=C(C)c1[c]cc(C#N)cc1 + [H] | 471 |
| fluoro | C=C(C)c1ccc(F)cc1 | C=C(C)c1[c]cc(F)cc1 + [H] | 468 |
| trimethylsilyl | C=C(C)c1ccc([Si](C)(C)C)cc1 | C=C(C)c1[c]cc([Si](C)(C)C)cc1 + [H] | 465 |

Proton affinity:

| substituent | molecule | product | proton affinity (kJ/mol) |
| --- | --- | --- | --- |
| methoxy | CCc1ccnc(OC)n1 | CCc1cc[nH+]c(OC)n1 | 940 |
| acetyl | CCc1ccnc(C(C)=O)n1 | CCc1cc[nH+]c(C(C)=O)n1 | 935 |
| chloro | CCc1ccnc(Cl)n1 | CCc1cc[nH+]c(Cl)n1 | 894 |
| tert-butyl | CCc1ccnc(C(C)(C)C)n1 | CCc1cc[nH+]c(C(C)(C)C)n1 | 949 |
| dimethylamino | CCc1ccnc(N(C)C)n1 | CCc1cc[nH+]c(N(C)C)n1 | 965 |
| methylsulfonyl | CCc1ccnc(S(C)(=O)=O)n1 | CCc1cc[nH+]c(S(C)(=O)=O)n1 | 900 |
| phenyl | CCc1ccnc(-c2ccccc2)n1 | CCc1cc[nH+]c(-c2ccccc2)n1 | 940 |
| H | CCc1ccncn1 | CCc1cc[nH+]cn1 | 912 |
| carboxy | CCc1ccnc(C(=O)O)n1 | CCc1cc[nH+]c(C(=O)O)n1 | 909 |
| isopropenyl | C=C(C)c1nccc(CC)n1 | C=C(C)c1nc(CC)cc[nH+]1 | 941 |
| dihydroxyboryl | CCc1ccnc(B(O)O)n1 | CCc1cc[nH+]c(B(O)O)n1 | 940 |
| trimethylsilyl | CCc1ccnc([Si](C)(C)C)n1 | CCc1cc[nH+]c([Si](C)(C)C)n1 | 960 |